Calculated bond lengths and angles (isolated molecules, atoms numbered as in the SMILES, hydrogens last):

**C1C[C@@H]2CO[C@@H](Nc3nn[nH]n3)[C@H]2CCS1**

| bond | length (Å) |
| --- | --- |
| C1-C2 | 1.520 |
| C2-C3 | 1.526 |
| C3-C4 | 1.526 |
| C4-O5 | 1.421 |
| O5-C6 | 1.416 |
| C6-N7 | 1.450 |
| N7-C8 | 1.373 |
| C8:N9 | 1.355 |
| N9:N10 | 1.314 |
| N10:N11 | 1.309 |
| N11:N12 | 1.329 |
| C6-C13 | 1.550 |
| C13-C14 | 1.527 |
| C14-C15 | 1.523 |
| C15-S16 | 1.809 |
| S16-C1 | 1.808 |
| C13-C3 | 1.535 |
| N12:C8 | 1.330 |

| angle | value (degrees) |
| --- | --- |
| C2-C1-S16 | 115.4 |
| C1-C2-C3 | 116.4 |
| C2-C3-C4 | 109.5 |
| C2-C3-C13 | 114.8 |
| C4-C3-C13 | 101.8 |
| C3-C4-O5 | 107.6 |
| C4-O5-C6 | 110.5 |
| O5-C6-N7 | 109.8 |
| O5-C6-C13 | 107.0 |
| N7-C6-C13 | 117.0 |
| C6-N7-C8 | 120.3 |
| N7-C8-N9 | 124.6 |
| N7-C8-N12 | 122.7 |
| N9-C8-N12 | 112.6 |

**C1C[C@@H]2CO[C@@H]2C1**

| bond | length (Å) |
| --- | --- |
| C1-C2 | 1.533 |
| C2-C3 | 1.527 |
| C3-C4 | 1.532 |
| C4-O5 | 1.443 |
| O5-C6 | 1.448 |
| C6-C7 | 1.515 |
| C7-C1 | 1.531 |
| C6-C3 | 1.548 |

| angle | value (degrees) |
| --- | --- |
| C2-C1-C7 | 103.3 |
| C1-C2-C3 | 104.4 |
| C2-C3-C4 | 115.3 |
| C2-C3-C6 | 105.6 |
| C4-C3-C6 | 84.6 |
| C3-C4-O5 | 92.2 |
| C4-O5-C6 | 91.6 |
| O5-C6-C7 | 111.9 |
| O5-C6-C3 | 91.3 |
| C7-C6-C3 | 107.0 |
| C6-C7-C1 | 103.5 |

**C1C[C@@H]2CO[C@H]3CC[C@@H](CNc4nnon4)C[C@@H]3[C@H]2CO1**

| bond | length (Å) |
| --- | --- |
| C1-C2 | 1.520 |
| C2-C3 | 1.521 |
| C3-C4 | 1.516 |
| C4-O5 | 1.417 |
| O5-C6 | 1.417 |
| C6-C7 | 1.513 |
| C7-C8 | 1.527 |
| C8-C9 | 1.530 |
| C9-C10 | 1.529 |
| C10-N11 | 1.456 |
| N11-C12 | 1.352 |
| C12:N13 | 1.386 |
| N13:N14 | 1.256 |
| N14:O15 | 1.371 |
| O15:N16 | 1.378 |
| C9-C17 | 1.529 |
| C17-C18 | 1.528 |
| C18-C19 | 1.526 |
| C19-C20 | 1.521 |
| C20-O21 | 1.416 |
| O21-C1 | 1.416 |
| C19-C3 | 1.528 |
| C18-C6 | 1.529 |
| N16:C12 | 1.305 |

| angle | value (degrees) |
| --- | --- |
| C2-C1-O21 | 111.7 |
| C1-C2-C3 | 109.4 |
| C2-C3-C4 | 113.4 |
| C2-C3-C19 | 109.8 |
| C4-C3-C19 | 109.8 |
| C3-C4-O5 | 111.3 |
| C4-O5-C6 | 111.8 |
| O5-C6-C7 | 107.9 |
| O5-C6-C18 | 111.9 |
| C7-C6-C18 | 111.7 |
| C6-C7-C8 | 110.6 |
| C7-C8-C9 | 112.7 |
| C8-C9-C10 | 110.3 |
| C8-C9-C17 | 110.7 |

**C1C[C@@H]2CO[C@@H]3CCN[C@@H]3[C@@H]2C1**

| bond | length (Å) |
| --- | --- |
| C1-C2 | 1.541 |
| C2-C3 | 1.531 |
| C3-C4 | 1.515 |
| C4-O5 | 1.416 |
| O5-C6 | 1.417 |
| C6-C7 | 1.516 |
| C7-C8 | 1.528 |
| C8-N9 | 1.477 |
| N9-C10 | 1.478 |
| C10-C11 | 1.533 |
| C11-C12 | 1.533 |
| C12-C1 | 1.547 |
| C11-C3 | 1.533 |
| C10-C6 | 1.531 |

| angle | value (degrees) |
| --- | --- |
| C2-C1-C12 | 106.2 |
| C1-C2-C3 | 105.3 |
| C2-C3-C4 | 115.2 |
| C2-C3-C11 | 104.2 |
| C4-C3-C11 | 112.0 |
| C3-C4-O5 | 111.5 |
| C4-O5-C6 | 112.3 |
| O5-C6-C7 | 106.5 |
| O5-C6-C10 | 112.0 |
| C7-C6-C10 | 102.5 |
| C6-C7-C8 | 101.5 |
| C7-C8-N9 | 105.6 |
| C8-N9-C10 | 108.8 |
| N9-C10-C11 | 114.4 |

**C1C[C@@H]2CO[C@@H]3CCN[C@H]3[C@H]2C1**

| bond | length (Å) |
| --- | --- |
| C1-C2 | 1.555 |
| C2-C3 | 1.522 |
| C3-C4 | 1.516 |
| C4-O5 | 1.446 |
| O5-C6 | 1.408 |
| C6-C7 | 1.513 |
| C7-C8 | 1.551 |
| C8-N9 | 1.488 |
| N9-C10 | 1.457 |
| C10-C11 | 1.530 |
| C11-C12 | 1.524 |
| C12-C1 | 1.552 |
| C11-C3 | 1.529 |
| C10-C6 | 1.520 |

| angle | value (degrees) |
| --- | --- |
| C2-C1-C12 | 106.4 |
| C1-C2-C3 | 103.0 |
| C2-C3-C4 | 119.3 |
| C2-C3-C11 | 101.8 |
| C4-C3-C11 | 111.6 |
| C3-C4-O5 | 112.3 |
| C4-O5-C6 | 112.9 |
| O5-C6-C7 | 115.5 |
| O5-C6-C10 | 112.7 |
| C7-C6-C10 | 101.4 |
| C6-C7-C8 | 101.6 |
| C7-C8-N9 | 105.7 |
| C8-N9-C10 | 104.8 |
| N9-C10-C11 | 120.0 |